**Computed tautomeric equilibria (gas phase, 298.15 K, ±0.5 kcal/mol)**

| tautomer A | tautomer B | ΔH (A to B) (kcal/mol) | ΔG (A to B) (kcal/mol) | B at equilibrium (%) |
| --- | --- | --- | --- | --- |
| O=C1C=Cc2cc(-c3ccccc3)oc2C1 | Oc1ccc2cc(-c3ccccc3)oc2c1 | -13.9 | -13.3 | >99 |
| O=C1C=Cc2cc(C(F)(F)F)oc2C1 | Oc1ccc2cc(C(F)(F)F)oc2c1 | -13.9 | -13.3 | >99 |
| O=C1C=Cc2cc(C3CC3)oc2C1 | Oc1ccc2cc(C3CC3)oc2c1 | -13.4 | -12.7 | >99 |
| O=C1Cc2ccc(O)cc2O1 | Oc1ccc2cc(O)oc2c1 | 14.7 | 14.5 | <1 |
| O=C1C=Cc2cc(O)oc2C1 | Oc1ccc2cc(O)oc2c1 | -15.2 | -14.3 | >99 |
| O=C1C=CC2=C(C1)OC(=O)C2 | Oc1ccc2cc(O)oc2c1 | -2.8 | -2.3 | 98 |
| O=C1C=Cc2cc(S)oc2C1 | Oc1ccc2cc(S)oc2c1 | -13.7 | -13.1 | >99 |
| O=C1C=CC2=C(C1)OC(=S)C2 | Oc1ccc2cc(S)oc2c1 | -17.4 | -17.1 | >99 |
| Oc1ccc2c(c1)OC(=S)C2 | Oc1ccc2cc(S)oc2c1 | 0.2 | -0.3 | 61 |
| O=C1C=c2occc2=CC1 | Oc1ccc2ccoc2c1 | -19.7 | -18.9 | >99 |
| S=C1Cc2ccc(-c3ccccc3)cc2O1 | Sc1cc2ccc(-c3ccccc3)cc2o1 | -0.2 | -0.7 | 76 |
| S=C1Cc2ccc(Br)cc2O1 | Sc1cc2ccc(Br)cc2o1 | -0.6 | -1.1 | 86 |
| S=C1Cc2ccc(C3CC3)cc2O1 | Sc1cc2ccc(C3CC3)cc2o1 | 0.9 | 0.4 | 34 |
| S=C1Cc2ccc(Cc3ccccc3)cc2O1 | Sc1cc2ccc(Cc3ccccc3)cc2o1 | 0.0 | -0.4 | 66 |
| S=C1C=Cc2cc(-c3ccccc3)oc2C1 | Sc1ccc2cc(-c3ccccc3)oc2c1 | -21.4 | -21.7 | >99 |